## Vibrations (calculated, isolated molecules, harmonic)

### COCC[C@H](Br)C(C)=O, C6H11BrO2

Frequencies (harmonic, cm-1): 31, 68, 89, 97, 120, 162, 184, 222, 240, 288, 310, 418, 500, 537, 603, 698, 788, 875, 929, 970, 1040, 1043, 1108, 1121, 1166, 1173, 1188, 1201, 1237, 1258, 1292, 1370, 1390, 1408, 1420, 1474, 1475, 1482, 1486, 1500, 1514, 1537, 1774, 2996, 3002, 3044, 3045, 3057, 3072, 3120, 3122, 3139, 3142, 3167
Zero-point energy: 435 kJ/mol
Entropy at 298.15 K (vibrations below 60 cm^-1 counted as 60): 447.9 J/(mol K)
Rotational constants (GHz): 1.669, 0.609, 0.521

### COCC[C@H](Cl)Br, C4H8BrClO

Frequencies (harmonic, cm-1): 46, 81, 104, 194, 215, 237, 272, 314, 396, 518, 648, 742, 853, 926, 1037, 1094, 1109, 1171, 1187, 1193, 1222, 1253, 1275, 1330, 1385, 1422, 1470, 1482, 1501, 1512, 1530, 2994, 3002, 3035, 3060, 3065, 3118, 3147, 3172
Zero-point energy: 313 kJ/mol
Entropy at 298.15 K (vibrations below 60 cm^-1 counted as 60): 399.8 J/(mol K)
Rotational constants (GHz): 2.512, 0.652, 0.563

### COCCCBr, C4H9BrO

Frequencies (harmonic, cm-1): 44, 92, 166, 198, 241, 314, 384, 512, 597, 784, 908, 909, 1036, 1055, 1105, 1164, 1176, 1187, 1233, 1250, 1291, 1323, 1394, 1430, 1469, 1479, 1486, 1500, 1512, 1529, 2991, 2999, 3027, 3044, 3055, 3097, 3114, 3142, 3182
Zero-point energy: 337 kJ/mol
Entropy at 298.15 K (vibrations below 60 cm^-1 counted as 60): 371.5 J/(mol K)
Rotational constants (GHz): 4.585, 0.988, 0.889

### COc1ccc([C@H](Br)CCCO)cc1, C11H15BrO2

Frequencies (harmonic, cm-1): 36, 42, 69, 89, 98, 125, 155, 164, 180, 250, 264, 290, 310, 342, 357, 414, 429, 461, 496, 537, 562, 640, 667, 734, 753, 821, 828, 837, 852, 898, 931, 955, 980, 992, 1030, 1057, 1083, 1107, 1119, 1131, 1162, 1183, 1189, 1197, 1214, 1235, 1265, 1288, 1293, 1334, 1340, 1368, 1385, 1395, 1405, 1430, 1460, 1480, 1482, 1493, 1507, 1517, 1520, 1556, 1630, 1663, 3016, 3022, 3026, 3046, 3069, 3089, 3091, 3094, 3153, 3160, 3177, 3183, 3206, 3220, 3826
Zero-point energy: 637 kJ/mol
Entropy at 298.15 K (vibrations below 60 cm^-1 counted as 60): 514.1 J/(mol K)
Rotational constants (GHz): 0.645, 0.305, 0.238

### COc1ccc([C@H](Br)C[Si](C)(C)C)cc1, C12H19BrOSi

Frequencies (harmonic, cm-1): 30, 36, 57, 75, 88, 104, 141, 151, 156, 162, 172, 181, 193, 204, 215, 252, 256, 274, 288, 349, 416, 432, 463, 533, 551, 599, 634, 660, 675, 678, 696, 704, 717, 744, 749, 784, 817, 824, 843, 852, 866, 880, 887, 947, 980, 1028, 1049, 1083, 1121, 1151, 1182, 1186, 1195, 1214, 1218, 1255, 1287, 1288, 1290, 1296, 1328, 1340, 1388, 1453, 1455, 1457, 1460, 1461, 1470, 1472, 1477, 1480, 1507, 1517, 1554, 1629, 1663, 3024, 3024, 3024, 3026, 3028, 3076, 3093, 3104, 3107, 3107, 3109, 3111, 3112, 3116, 3161, 3171, 3181, 3206, 3221
Zero-point energy: 737 kJ/mol
Entropy at 298.15 K (vibrations below 60 cm^-1 counted as 60): 585.5 J/(mol K)
Rotational constants (GHz): 0.428, 0.282, 0.194